**Reaction thermochemistry, computed (isolated molecules, 298.15 K, machine-learned potential, ±3 kJ/mol)**

reaction,ΔH (kJ/mol)
CSc1ccccc1 (methylthiobenzene) + O[N+](=O)[O-] (nitric acid) = CSc1ccccc1[N+](=O)[O-] + O (water),-109.0
C[Si](C)(C)c1ccccc1 (trimethylsilylbenzene) + ClCl (chlorine) = C[Si](C)(C)c1ccc(Cl)cc1 + Cl (hydrogen chloride),-124.7
ClCc1ccccc1 (chloromethylbenzene) + C (methane) = CCl (chloromethane) + Cc1ccccc1 (toluene),13.2
Clc1ccc(-c2ccccc2)cc1 ((4-chlorophenyl)benzene) + ClCl (chlorine) = Clc1ccc(-c2ccccc2)cc1Cl + Cl (hydrogen chloride),-114.1
Clc1ccccc1 (chlorobenzene) + O[N+](=O)[O-] (nitric acid) = O=[N+]([O-])c1ccc(Cl)cc1 + O (water),-123.7
FC(F)(F)Oc1ccccc1 (trifluoromethoxybenzene) + O[N+](=O)[O-] (nitric acid) = O=[N+]([O-])c1cccc(OC(F)(F)F)c1 + O (water),-120.5
FC(F)(F)c1ccc(-c2ccccc2)cc1 ((4-(trifluoromethyl)phenyl)benzene) + ClCl (chlorine) = FC(F)(F)c1ccc(-c2ccccc2Cl)cc1 + Cl (hydrogen chloride),-115.2
FC(F)c1ccccc1 (difluoromethylbenzene) + O[N+](=O)[O-] (nitric acid) = O=[N+]([O-])c1cccc(C(F)F)c1 + O (water),-122.3
FCc1ccccc1 (fluoromethylbenzene) + O[N+](=O)[O-] (nitric acid) = O=[N+]([O-])c1ccc(CF)cc1 + O (water),-127.2
N#Cc1ccc(-c2ccccc2)cc1 ((4-cyanophenyl)benzene) + C (methane) = C#N (hydrogen cyanide) + Cc1ccc(-c2ccccc2)cc1 ((4-methylphenyl)benzene),38.4
Nc1ccc(-c2ccccc2)cc1 ((4-aminophenyl)benzene) + O[N+](=O)[O-] (nitric acid) = Nc1ccc(-c2ccccc2[N+](=O)[O-])cc1 + O (water),-111.4
O=C(O)Cc1ccccc1 (carboxymethylbenzene) + ClCl (chlorine) = O=C(O)Cc1cccc(Cl)c1 + Cl (hydrogen chloride),-122.6